Calculated conformers (gas phase, atoms numbered as in the SMILES, hydrogens last, from a machine-learned potential, ±0.004 eV)

OB(O)CBc1ccc(Cl)cc1

conformer: shape, ΔE (eV)
- 1: H13-O1-B2-O3 -1°; O1-B2-O3-H14 178°; O1-B2-C4-B5 -101°; B2-C4-B5-C6 88°; C4-B5-C6-C7 177°, 0.000
- 2: H13-O1-B2-O3 -176°; O1-B2-O3-H14 0°; O1-B2-C4-B5 -61°; B2-C4-B5-C6 85°; C4-B5-C6-C7 -169°, 0.011
- 3: H13-O1-B2-O3 176°; O1-B2-O3-H14 179°; O1-B2-C4-B5 61°; B2-C4-B5-C6 -85°; C4-B5-C6-C7 168°, 0.093
- 4: H13-O1-B2-O3 0°; O1-B2-O3-H14 1°; O1-B2-C4-B5 -83°; B2-C4-B5-C6 -86°; C4-B5-C6-C7 3°, 0.126

OB(O)CBc1ccncc1

- 1: H12-O1-B2-O3 179°; O1-B2-O3-H13 0°; O1-B2-C4-B5 85°; B2-C4-B5-C6 88°; C4-B5-C6-C7 -7°, 0.000
- 2: H12-O1-B2-O3 0°; O1-B2-O3-H13 -176°; O1-B2-C4-B5 119°; B2-C4-B5-C6 83°; C4-B5-C6-C7 13°, 0.007

OBC[C@H]1CO1

- 1: H7-O1-B2-C3 180°; O1-B2-C3-C4 2°; B2-C3-C4-C5 97°, 0.000
- 2: H7-O1-B2-C3 -180°; O1-B2-C3-C4 2°; B2-C3-C4-C5 93°, 0.000
- 3: H7-O1-B2-C3 179°; O1-B2-C3-C4 147°; B2-C3-C4-C5 -140°, 0.021
- 4: H7-O1-B2-C3 -2°; O1-B2-C3-C4 149°; B2-C3-C4-C5 88°, 0.063